**Computed reaction thermochemistry (gas phase, 298.15 K, ±0.4 to 1 kcal/mol)**

| reaction | type | heat of reaction (kcal/mol) | ΔG (kcal/mol) |
| --- | --- | --- | --- |
| CS(=O)(=O)C1CCC(=O)C(CO)C1 + CO ⇌ COC1(O)CCC(S(C)(=O)=O)CC1CO | addition of methanol to the carbonyl group | -10.9 | 2.2 |
| CS(=O)(=O)C1CCC(=O)C(CO)C1 + C ⇌ CC1CC(S(C)(=O)=O)CCC1=O + CO | exchange of groups with methane | 7.6 | 4.7 |
| CS(=O)(=O)C1CCC(=O)C(CO)C1 + CN ⇌ CN=C1CCC(S(C)(=O)=O)CC1CO + O | imine formation with methylamine | -1.8 | -0.7 |
| CS(=O)(=O)C1CCC(=O)C(CO)C1 + ClCl ⇌ CS(=O)(=O)C1CC(Cl)C(=O)C(CO)C1 + Cl | chlorination of a saturated carbon | -27.6 | -27.3 |
| CS(=O)(=O)C1CCC(=O)C(CO)C1 + C#N ⇌ CS(=O)(=O)C1CCC(O)(C#N)C(CO)C1 | addition of hydrogen cyanide to the carbonyl group | -12.4 | -1.1 |
| CS(=O)(=O)C1CCC(=O)C(CO)C1 + [H][H] ⇌ CS(=O)(=O)C1CCC(O)C(CO)C1 | hydrogenation of the C=O bond | -15.2 | -6.7 |
| CS(=O)(=O)C1CCC(=O)C(CO)C1 + NO ⇌ CS(=O)(=O)C1CCC(=NO)C(CO)C1 + O | oxime formation | -10.8 | -9.4 |
| CS(=O)(=O)C1CCC(=O)C(CO)C1 ⇌ C=C1CC(S(C)(=O)=O)CCC1=O + O | loss of water | 10.4 | -1.7 |
| [N-]=[N+]=NC(=O)CC(=O)OCN + C ⇌ CC(=O)N=[N+]=[N-] + CC(=O)OCN | exchange of groups with methane | 0.1 | -3.6 |
| [N-]=[N+]=NC(=O)CC(=O)OCN ⇌ NCOC(=O)CN=C=O + N#N | rearrangement of the acyl azide to the isocyanate | -54.5 | -65.8 |
| [N-]=[N+]=NC(=O)CC(=O)OCN + C#C ⇌ NCOC(=O)CC(=O)n1ccnn1 | addition of acetylene to the azide | -61.5 | -48.4 |
| [N-]=[N+]=NC(=O)CC(=O)OCN + ClCl ⇌ [N-]=[N+]=NC(=O)C(Cl)C(=O)OCN + Cl | chlorination of a saturated carbon | -20.5 | -20.3 |
| [N-]=[N+]=NC(=O)CC(=O)OCN + [H][H] ⇌ NCOC(=O)CC(N)=O + N#N | reduction of the azide with hydrogen | -85.4 | -87.5 |
| [N-]=[N+]=NC(=O)CC(=O)OCN + ClCl ⇌ [N-]=[N+]=NC(=O)CC(=O)OC(N)Cl + Cl | chlorination of a saturated carbon | -28.0 | -27.4 |
| [N-]=[N+]=NC(=O)CC(=O)OCN + C ⇌ CCC(=O)N=[N+]=[N-] + NCOC=O | exchange of groups with methane | 6.9 | 4.1 |
| [N-]=[N+]=NC(=O)CC(=O)OCN + O ⇌ NCO + [N-]=[N+]=NC(=O)CC(=O)O | hydrolysis of the C(=O)-O bond | 5.6 | 3.8 |
| Cc1cccc(C=CCC(=O)O)c1 ⇌ CC=Cc1cccc(C)c1 + O=C=O | loss of carbon dioxide | -7.7 | -18.5 |
| Cc1cccc(C=CCC(=O)O)c1 + ClCl ⇌ Cc1cccc(C=CC(Cl)C(=O)O)c1 + Cl | chlorination of a saturated carbon | -25.4 | -24.8 |
| Cc1cccc(C=CCC(=O)O)c1 + O[N+](=O)[O-] ⇌ Cc1cc(C=CCC(=O)O)ccc1[N+](=O)[O-] + O | nitration of the aromatic ring with nitric acid | -29.0 | -26.7 |
| Cc1cccc(C=CCC(=O)O)c1 + Cl ⇌ Cc1cccc(CC(Cl)CC(=O)O)c1 | addition of hydrogen chloride to the C=C bond | -13.7 | -2.5 |
| Cc1cccc(C=CCC(=O)O)c1 + C ⇌ CCC=Cc1cccc(C)c1 + O=CO | exchange of groups with methane | 9.0 | 6.9 |
| Cc1cccc(C=CCC(=O)O)c1 + Br ⇌ Cc1cccc(CC(Br)CC(=O)O)c1 | addition of hydrogen bromide to the C=C bond | -15.7 | -4.4 |
| Cc1cccc(C=CCC(=O)O)c1 + Cl ⇌ Cc1cccc(C(Cl)CCC(=O)O)c1 | addition of hydrogen chloride to the C=C bond | -13.9 | -2.5 |
| Cc1cccc(C=CCC(=O)O)c1 + O ⇌ Cc1cccc(C(O)CCC(=O)O)c1 | addition of water to the C=C bond | -9.6 | 2.9 |
| CC(C)(C)CC(C#N)CC=O + ClCl ⇌ CC(C)(C)CC(C#N)C(Cl)C=O + Cl | chlorination of a saturated carbon | -25.9 | -25.4 |
| CC(C)(C)CC(C#N)CC=O + C ⇌ C=O + CCC(C#N)CC(C)(C)C | exchange of groups with methane | 9.9 | 8.5 |
| CC(C)(C)CC(C#N)CC=O + CO ⇌ COC(O)CC(C#N)CC(C)(C)C | addition of methanol to the carbonyl group | -11.4 | 1.3 |
| CC(C)(C)CC(C#N)CC=O + O ⇌ CC(C)(C)CC(CC=O)C(N)=O | addition of water to the C≡N bond | -19.4 | -7.5 |
| CC(C)(C)CC(C#N)CC=O + OO ⇌ CC(C)(C)CC(C#N)CC(=O)O + O | oxidation of the C(=O)-H group with hydrogen peroxide | -88.6 | -87.2 |
| CC(C)(C)CC(C#N)CC=O + CN ⇌ CN=CCC(C#N)CC(C)(C)C + O | imine formation with methylamine | -4.9 | -3.5 |
| CC(C)(C)CC(C#N)CC=O + C ⇌ CC + CC(C)CC(C#N)CC=O | exchange of groups with methane | 3.7 | 2.0 |
| CC(C)(C)CC(C#N)CC=O + [H][H] ⇌ CC(C)(C)CC(C#N)CCO | hydrogenation of the C=O bond | -18.0 | -9.5 |
| C#Cc1cc(C(F)(F)F)n[nH]1 + ClCl ⇌ C#Cc1[nH]nc(C(F)(F)F)c1Cl + Cl | chlorination of the aromatic ring | -23.7 | -23.2 |
| C#Cc1cc(C(F)(F)F)n[nH]1 + C ⇌ C#C + Cc1cc(C(F)(F)F)n[nH]1 | exchange of groups with methane | 5.6 | 4.8 |
| C#Cc1cc(C(F)(F)F)n[nH]1 + [H][H] ⇌ C=Cc1cc(C(F)(F)F)n[nH]1 | hydrogenation of the C#C bond to C=C | -42.6 | -34.0 |
| C#Cc1cc(C(F)(F)F)n[nH]1 + O[N+](=O)[O-] ⇌ C#Cc1[nH]nc(C(F)(F)F)c1[N+](=O)[O-] + O | nitration of the aromatic ring with nitric acid | -20.2 | -18.5 |
| C#CCC1C(=O)OCC1Br + Cl ⇌ C#CCC1C(=O)OCC1Cl + Br | exchange of bromine for chlorine | 2.0 | 1.9 |
| C#CCC1C(=O)OCC1Br + [H][H] ⇌ C=CCC1C(=O)OCC1Br | hydrogenation of the C#C bond to C=C | -41.1 | -32.2 |
| C#CCC1C(=O)OCC1Br + N ⇌ C#CCC1C(=O)OCC1N + Br | exchange of bromine for amino | 2.5 | 3.2 |
| C#CCC1C(=O)OCC1Br ⇌ C#CCC1=CCOC1=O + Br | loss of hydrogen bromide | 10.1 | -0.9 |
| C#CCC1C(=O)OCC1Br + ClCl ⇌ C#CCC1C(=O)OCC1(Cl)Br + Cl | chlorination of a saturated carbon | -24.3 | -23.3 |
| C#CCC1C(=O)OCC1Br + C ⇌ C#C + CCC1C(=O)OCC1Br | exchange of groups with methane | 6.7 | 6.6 |
| C#CCC1C(=O)OCC1Br + C ⇌ C#CC + CC1C(=O)OCC1Br | exchange of groups with methane | 1.5 | 0.1 |
| C#CCC1C(=O)OCC1Br ⇌ C#CCC1C=COC1=O + Br | loss of hydrogen bromide | 15.4 | 4.4 |
| OCC=NCS + ClCl ⇌ OC(Cl)C=NCS + Cl | chlorination of a saturated carbon | -32.3 | -31.5 |
| OCC=NCS + C ⇌ C=NCS + CCO | exchange of groups with methane | 9.5 | 7.5 |
| OCC=NCS + [H][H] ⇌ OCCNCS | hydrogenation of the C=N bond | -22.7 | -13.7 |
| OCC=NCS ⇌ O=CC=NCS + [H][H] | loss of hydrogen from the alcohol | 20.5 | 11.7 |
| OCC=NCS + C ⇌ CC=NCS + CO | exchange of groups with methane | 6.3 | 4.1 |
| OCC=NCS + ClCl ⇌ OCC=NC(S)Cl + Cl | chlorination of a saturated carbon | -29.1 | -28.4 |
| COc1coc(P(C)C)c1 + O[N+](=O)[O-] ⇌ COc1cc(P(C)C)oc1[N+](=O)[O-] + O | nitration of the aromatic ring with nitric acid | -24.6 | -23.3 |
| COc1coc(P(C)C)c1 + ClCl ⇌ COc1coc(P(C)C)c1Cl + Cl | chlorination of the aromatic ring | -24.5 | -23.9 |
| COc1coc(P(C)C)c1 + ClCl ⇌ CP(C)c1cc(OCCl)co1 + Cl | chlorination of a saturated carbon | -30.0 | -29.2 |
| COc1coc(P(C)C)c1 + O[N+](=O)[O-] ⇌ COc1coc(P(C)C)c1[N+](=O)[O-] + O | nitration of the aromatic ring with nitric acid | -24.4 | -22.6 |
| COc1coc(P(C)C)c1 + ClCl ⇌ COc1cc(P(C)C)oc1Cl + Cl | chlorination of the aromatic ring | -25.1 | -25.0 |
| COc1coc(P(C)C)c1 + ClCl ⇌ COc1coc(P(C)CCl)c1 + Cl | chlorination of a saturated carbon | -25.9 | -25.4 |
| O=[N+]([O-])C1CN=NN1 + ClCl ⇌ O=[N+]([O-])C1(Cl)CN=NN1 + Cl | chlorination of a saturated carbon | -23.0 | -22.5 |
| O=[N+]([O-])C1CN=NN1 + 3 [H][H] ⇌ NC1CN=NN1 + 2 O | reduction of the nitro group with hydrogen | -106.5 | -103.1 |
| O=[N+]([O-])C1CN=NN1 + ClCl ⇌ O=[N+]([O-])C1NN=NC1Cl + Cl | chlorination of a saturated carbon | -24.7 | -24.2 |
| CN(C)c1cc(Cc2ccccc2)ccn1 + ClCl ⇌ CN(C)c1cc(Cc2ccccc2)c(Cl)cn1 + Cl | chlorination of the aromatic ring | -28.8 | -27.9 |
| CN(C)c1cc(Cc2ccccc2)ccn1 + ClCl ⇌ CN(C)c1cc(C(Cl)c2ccccc2)ccn1 + Cl | chlorination of a saturated carbon | -27.9 | -27.1 |
| CN(C)c1cc(Cc2ccccc2)ccn1 + ClCl ⇌ CN(CCl)c1cc(Cc2ccccc2)ccn1 + Cl | chlorination of a saturated carbon | -33.2 | -31.8 |
| CN(C)c1cc(Cc2ccccc2)ccn1 + O[N+](=O)[O-] ⇌ CN(C)c1nccc(Cc2ccccc2)c1[N+](=O)[O-] + O | nitration of the aromatic ring with nitric acid | -23.5 | -21.5 |
| CN(C)c1cc(Cc2ccccc2)ccn1 + O[N+](=O)[O-] ⇌ CN(C)c1cc(Cc2ccccc2[N+](=O)[O-])ccn1 + O | nitration of the aromatic ring with nitric acid | -28.8 | -26.6 |
| CN(C)c1cc(Cc2ccccc2)ccn1 + ClCl ⇌ CN(C)c1cc(Cc2ccccc2)cc(Cl)n1 + Cl | chlorination of the aromatic ring | -32.0 | -31.5 |
| CN(C)c1cc(Cc2ccccc2)ccn1 + C ⇌ Cc1ccccc1 + Cc1ccnc(N(C)C)c1 | exchange of groups with methane | 2.7 | -1.1 |
| CC(=O)NCC(=O)CCO + CN ⇌ CN=C(CCO)CNC(C)=O + O | imine formation with methylamine | 1.8 | 4.5 |
| CC(=O)NCC(=O)CCO + ClCl ⇌ CC(=O)NC(Cl)C(=O)CCO + Cl | chlorination of a saturated carbon | -28.6 | -27.8 |
| CC(=O)NCC(=O)CCO + O ⇌ CC(=O)O + NCC(=O)CCO | hydrolysis of the C(=O)-N bond | 6.0 | 4.5 |
| CC(=O)NCC(=O)CCO + C ⇌ CC + O=CNCC(=O)CCO | exchange of groups with methane | 9.0 | 8.8 |
| CC(=O)NCC(=O)CCO ⇌ CC(=O)NCC(=O)CC=O + [H][H] | loss of hydrogen from the alcohol | 20.8 | 12.0 |
| CC(=O)NCC(=O)CCO + [H][H] ⇌ CC(=O)NCC(O)CCO | hydrogenation of the C=O bond | -15.7 | -5.8 |
| CC(=O)NCC(=O)CCO + O ⇌ CC(=O)NCC(O)(O)CCO | hydration of the carbonyl group | -7.2 | 5.8 |
| CC(=O)NCC(=O)CCO + C#N ⇌ CC(=O)NCC(O)(C#N)CCO | addition of hydrogen cyanide to the carbonyl group | -12.1 | 0.1 |
| C=CCC=C + Cl ⇌ C=CCC(C)Cl | addition of hydrogen chloride to the C=C bond | -18.0 | -7.6 |
| C=CCC=C + O ⇌ C=CCCCO | addition of water to the C=C bond | -9.0 | 2.2 |
| C=CCC=C + Br ⇌ C=CCC(C)Br | addition of hydrogen bromide to the C=C bond | -19.8 | -9.4 |
| C=CCC=C + BrBr ⇌ C=CCC(Br)CBr | addition of bromine to the C=C bond | -30.5 | -19.4 |
| C=CCC=C + Cl ⇌ C=CCCCCl | addition of hydrogen chloride to the C=C bond | -15.6 | -5.2 |
| C=CCC=C + C ⇌ C=C + C=CCC | exchange of groups with methane | 4.9 | 3.7 |
| C=CCC=C + Br ⇌ C=CCCCBr | addition of hydrogen bromide to the C=C bond | -17.8 | -7.3 |
| C=CCC=C + [H][H] ⇌ C=CCCC | hydrogenation of the C=C bond | -30.4 | -22.1 |